**Geometry and vibrations (computed, isolated molecules, Å, at the energy minimum)**

C=C(CO/C=C/c1ccc(C#N)cc1)C(C)=O, C14H13NO2:

30
C=C(CO/C=C/c1ccc(C#N)cc1)C(C)=O C14H13NO2
C 0.689 0.369 -0.227
C -1.097 -3.413 -1.501
H -2.305 -5.029 -0.858
O 0.493 -0.165 -2.576
C -2.425 -3.970 -1.059
H -1.913 -0.094 -2.064
O -0.109 -4.120 -1.578
N 1.645 4.948 4.790
C 1.303 3.221 2.888
C 0.473 1.099 2.119
C 0.394 -1.552 -2.294
H -0.037 0.167 2.321
C 1.604 2.567 0.590
C 1.493 4.175 3.940
C -2.023 -1.136 -1.799
H -3.179 -3.826 -1.831
H 0.290 1.801 4.139
C 0.652 2.014 3.144
H 2.014 2.777 -0.388
H 0.850 1.678 -1.891
C -0.983 -1.971 -1.852
H 1.138 -1.844 -1.552
C 0.930 1.360 0.822
C 1.783 3.491 1.604
H 0.646 -2.061 -3.222
C 0.691 0.670 -1.534
H -3.000 -1.475 -1.491
H -2.771 -3.464 -0.158
H 2.305 4.417 1.413
H 0.449 -0.633 0.102

Frequencies (harmonic, cm-1): 22, 30, 37, 58, 74, 102, 142, 151, 172, 186, 222, 258, 307, 336, 350, 363, 388, 408, 463, 483, 506, 551, 558, 566, 584, 604, 657, 727, 734, 763, 792, 817, 848, 862, 884, 910, 961, 965, 975, 985, 987, 1006, 1038, 1040, 1065, 1130, 1144, 1194, 1202, 1227, 1264, 1297, 1309, 1327, 1337, 1352, 1372, 1397, 1423, 1443, 1443, 1481, 1488, 1494, 1548, 1601, 1656, 1685, 1694, 1732, 2277, 3052, 3060, 3118, 3125, 3165, 3168, 3183, 3190, 3192, 3202, 3209, 3210, 3257
Zero-point energy: 148.1 kcal/mol
Entropy at 298.15 K (vibrations below 60 cm^-1 counted as 60): 543.0 J/(mol K)
Rotational constants (GHz): 1.195, 0.168, 0.156

C=C(CO/C=C/c1ccc(C#N)cc1)C(C)C, C15H17NO:

34
C=C(CO/C=C/c1ccc(C#N)cc1)C(C)C C15H17NO
N -1.971 0.733 -7.870
H 1.332 -3.043 3.207
H -0.503 2.047 3.589
H 2.235 -0.811 2.600
C -0.772 0.527 -2.609
C 1.929 -0.879 4.711
H 1.593 0.160 -1.242
C 0.237 0.638 -3.576
C -0.052 0.382 1.593
C 0.708 0.289 -0.636
H 0.453 1.183 4.908
C 0.133 1.221 3.878
C -2.100 0.481 -3.049
C 0.493 0.294 2.987
C -1.400 0.630 -5.344
C -0.510 0.470 -1.170
H -1.375 0.566 -0.529
H 1.274 0.704 -3.277
H 1.121 -0.984 5.437
H 2.470 0.040 4.933
C 1.389 -0.883 3.289
H -0.541 1.345 1.431
C -2.418 0.530 -4.397
C 0.672 -2.203 2.995
H -3.448 0.493 -4.720
H -0.782 -0.412 1.408
H -0.215 -2.304 3.622
H 2.612 -1.716 4.850
H -2.895 0.404 -2.319
O 1.026 0.231 0.671
H 0.368 -2.278 1.952
H 0.719 0.775 -5.659
C -0.068 0.685 -4.924
C -1.715 0.686 -6.740

Frequencies (harmonic, cm-1): 10, 23, 46, 56, 62, 97, 136, 144, 163, 195, 224, 264, 288, 304, 320, 341, 364, 399, 406, 431, 461, 481, 504, 551, 556, 573, 653, 658, 717, 735, 764, 781, 818, 845, 864, 889, 922, 932, 933, 959, 975, 978, 986, 987, 1010, 1037, 1040, 1122, 1132, 1153, 1190, 1196, 1203, 1229, 1263, 1278, 1287, 1306, 1333, 1344, 1352, 1369, 1383, 1403, 1410, 1420, 1445, 1464, 1498, 1499, 1509, 1517, 1526, 1549, 1602, 1656, 1690, 1700, 2277, 3010, 3032, 3033, 3038, 3066, 3106, 3112, 3118, 3120, 3153, 3182, 3192, 3196, 3205, 3209, 3212, 3245
Zero-point energy: 177.9 kcal/mol
Entropy at 298.15 K (vibrations below 60 cm^-1 counted as 60): 554.7 J/(mol K)
Rotational constants (GHz): 1.925, 0.131, 0.129

C=C(CO/C=C\c1ccc(C#N)cc1)C(C)C, C15H17NO:

34
C=C(CO/C=C\c1ccc(C#N)cc1)C(C)C C15H17NO
C -1.275 1.228 1.516
N 1.366 2.187 6.126
C -1.251 1.344 3.945
H -0.168 -3.430 -1.370
C -2.046 0.932 0.313
H -0.987 -1.160 -4.348
H 0.965 1.025 -2.847
H 1.385 -3.419 -2.213
H -1.758 1.238 4.892
H -0.387 -2.719 -3.568
C 0.829 -1.499 -1.373
H 1.336 -3.375 -0.453
C 0.841 -3.020 -1.356
C 0.072 1.622 1.506
C -0.000 0.581 -2.613
H 2.777 -1.378 -0.444
H -0.720 0.893 -3.373
C 0.091 1.727 3.916
C 2.257 -0.952 -1.301
C -1.917 1.101 2.756
O -0.358 1.144 -1.347
C 0.794 1.982 5.139
C -1.623 0.865 -0.958
H 0.303 -1.153 -0.477
H 0.586 1.739 0.566
C 0.746 1.867 2.691
H -2.307 0.588 -1.753
C 0.090 -0.921 -2.556
C -0.458 -1.642 -3.537
H -2.957 0.802 2.782
H 1.783 2.170 2.675
H 2.271 0.131 -1.192
H -3.095 0.716 0.458
H 2.814 -1.216 -2.202

Frequencies (harmonic, cm-1): 8, 27, 38, 53, 73, 98, 113, 152, 211, 216, 228, 275, 284, 292, 322, 358, 388, 393, 410, 428, 462, 492, 525, 549, 576, 632, 652, 676, 707, 738, 766, 777, 785, 832, 852, 865, 913, 932, 932, 939, 971, 977, 982, 993, 995, 1039, 1057, 1113, 1128, 1137, 1153, 1193, 1198, 1224, 1231, 1260, 1285, 1310, 1324, 1341, 1348, 1381, 1393, 1406, 1419, 1437, 1452, 1464, 1496, 1498, 1506, 1514, 1524, 1546, 1596, 1655, 1695, 1700, 2277, 3018, 3032, 3035, 3039, 3107, 3110, 3112, 3118, 3120, 3149, 3154, 3182, 3189, 3201, 3209, 3241, 3242
Zero-point energy: 177.9 kcal/mol
Entropy at 298.15 K (vibrations below 60 cm^-1 counted as 60): 549.6 J/(mol K)
Rotational constants (GHz): 0.900, 0.215, 0.196

C=C(CO/C=C\c1ccc(C#N)cc1)C(F)F, C13H11F2NO:

28
C=C(CO/C=C\c1ccc(C#N)cc1)C(F)F C13H11F2NO
F -2.271 -1.732 2.961
H -0.702 0.365 -1.394
H -0.693 -0.948 -3.475
C -2.101 -0.784 2.011
H 3.514 -1.622 -3.052
C -1.726 1.687 1.643
O -0.812 1.397 0.582
C 0.222 -0.808 -2.919
H -1.664 -0.134 4.604
C 1.408 -1.372 -3.393
C -1.590 0.702 3.925
H 2.470 0.992 0.654
F -3.266 -0.701 1.307
C -1.797 0.553 2.619
H 0.705 1.922 1.888
C 1.408 -2.133 -4.607
H -1.434 2.608 2.151
C 2.585 -0.452 -1.512
C 1.403 0.117 -1.016
H -2.685 1.839 1.153
C 0.219 -0.071 -1.745
N 1.411 -2.750 -5.588
C 2.596 -1.188 -2.683
H -1.355 1.673 4.337
H -1.328 -1.126 1.323
H 3.508 -0.311 -0.965
C 0.492 1.412 0.955
C 1.481 0.865 0.235

Frequencies (harmonic, cm-1): 8, 27, 30, 54, 72, 93, 109, 151, 196, 220, 251, 282, 310, 348, 389, 409, 430, 469, 509, 522, 532, 549, 578, 647, 671, 693, 723, 738, 773, 787, 832, 853, 866, 899, 936, 970, 978, 990, 994, 996, 1039, 1058, 1107, 1121, 1137, 1149, 1199, 1224, 1231, 1261, 1303, 1312, 1325, 1349, 1388, 1391, 1433, 1437, 1454, 1465, 1504, 1546, 1598, 1656, 1702, 1717, 2278, 3048, 3096, 3130, 3158, 3159, 3183, 3190, 3204, 3210, 3240, 3257
Zero-point energy: 133.2 kcal/mol
Entropy at 298.15 K (vibrations below 60 cm^-1 counted as 60): 534.1 J/(mol K)
Rotational constants (GHz): 0.890, 0.203, 0.183

C=C(CO/C=C\c1ccc(C#N)cc1)NC(C)=O, C14H14N2O2:

32
C=C(CO/C=C\c1ccc(C#N)cc1)NC(C)=O C14H14N2O2
C -0.785 -2.448 -1.130
C -1.098 -1.241 3.469
H -1.063 -1.240 0.977
C 1.392 3.992 -0.976
C 0.992 -0.927 -1.247
H -0.348 -3.056 -1.922
C -0.656 -2.397 2.605
H -1.054 1.027 -1.384
O -0.357 -1.086 -1.251
H 2.681 0.225 -1.223
C 1.600 0.266 -1.220
H 2.070 4.827 -0.870
H 1.570 -1.843 -1.259
N -0.799 -2.170 1.256
C -0.369 1.849 -1.259
H -1.864 -2.405 -1.267
C 1.009 1.600 -1.172
H -1.920 3.329 -1.273
C 0.017 4.222 -1.057
C 0.113 -4.240 0.324
C -0.494 5.559 -0.998
C -0.858 3.144 -1.201
H -0.835 -0.279 3.034
C 1.873 2.696 -1.034
H -2.180 -1.279 3.591
H -0.635 -1.344 4.444
H 0.343 -4.777 -0.585
H 0.313 -4.695 1.277
H 2.938 2.522 -0.973
O -0.245 -3.442 3.061
N -0.910 6.640 -0.950
C -0.440 -3.028 0.211

Frequencies (harmonic, cm-1): 4, 18, 25, 41, 46, 76, 93, 114, 126, 150, 184, 221, 254, 280, 324, 376, 389, 410, 422, 440, 462, 522, 542, 548, 575, 595, 616, 649, 666, 689, 735, 759, 771, 785, 830, 853, 865, 887, 903, 938, 965, 978, 982, 995, 998, 1039, 1054, 1059, 1077, 1114, 1137, 1199, 1224, 1231, 1262, 1275, 1305, 1317, 1324, 1349, 1391, 1405, 1436, 1441, 1459, 1478, 1496, 1502, 1546, 1560, 1598, 1656, 1703, 1705, 1770, 2277, 3053, 3061, 3119, 3127, 3168, 3172, 3172, 3184, 3193, 3202, 3210, 3240, 3295, 3618
Zero-point energy: 159.1 kcal/mol
Entropy at 298.15 K (vibrations below 60 cm^-1 counted as 60): 571.9 J/(mol K)
Rotational constants (GHz): 0.791, 0.173, 0.157